Geometry and vibrations, computed (gas phase, Å, at the energy minimum)

C#C[C@]1(C(N)=O)[C@H](NS(=O)(=O)C2CC2)[C@]1(Br)B(O)O[Si](C)(C)C, C12H20BBrN2O5SSi

43
C12H20BBrN2O5SSi
C -0.4982 -1.3533 -1.4876
H -1.8017 -3.3770 1.3713
H 3.3450 -3.2401 2.5514
H 2.2543 2.8166 -2.4701
H 1.3672 4.3273 -2.6706
C -0.1075 -1.7848 -0.1070
C 1.2608 3.2428 -2.6146
H -1.6019 4.4859 -1.5588
H -0.9581 -0.2835 -3.8096
C -2.4199 -2.9295 -0.5312
C 2.7953 -2.4454 2.0725
N 0.5570 -0.8740 0.7778
S 0.3325 -1.0917 2.3890
H -2.9122 -4.5005 0.6415
O -0.6922 0.4735 -3.2806
O -0.5753 -2.1894 2.5680
H -2.2634 3.0880 -0.7069
O -3.1388 -3.1609 -1.4779
C 3.1503 -1.0210 2.3895
N -2.2774 -3.7272 0.5528
B -0.3682 0.1376 -2.0079
C -2.3110 -0.5471 0.0968
H 0.2391 -2.8056 -0.0237
C 0.7880 3.2627 0.4229
Si 0.1213 2.7591 -1.2328
H 0.4684 0.0996 0.5028
C -1.5792 -1.6622 -0.4418
C -1.5974 3.3957 -1.5132
H 0.8212 4.3483 0.5232
H -2.0019 3.0151 -2.4514
C 1.9007 -1.6242 2.9507
O 0.0635 0.1801 2.9768
H 3.9485 -0.8242 3.0873
H 0.1690 2.8681 1.2307
C -2.9120 0.3716 0.5944
H -3.4481 1.1726 1.0399
H 1.8024 2.8863 0.5657
O 0.0635 1.0864 -1.1473
Br -0.2089 -2.6634 -2.8683
H 1.8558 -1.8486 4.0070
H 2.4587 -2.6493 1.0678
H 0.8748 2.8884 -3.5704
H 3.0358 -0.3030 1.5920

Frequencies (harmonic, cm-1): 13, 27, 32, 38, 43, 60, 64, 73, 82, 92, 101, 111, 123, 140, 142, 152, 159, 166, 169, 182, 194, 198, 210, 230, 241, 260, 277, 284, 300, 324, 363, 385, 416, 432, 472, 476, 480, 512, 543, 566, 592, 618, 631, 637, 644, 652, 670, 677, 679, 688, 703, 708, 716, 726, 749, 773, 776, 780, 783, 832, 869, 873, 876, 897, 915, 928, 951, 960, 1040, 1051, 1065, 1067, 1088, 1093, 1116, 1138, 1161, 1174, 1197, 1200, 1224, 1292, 1292, 1294, 1301, 1325, 1355, 1361, 1381, 1392, 1441, 1453, 1459, 1460, 1463, 1467, 1469, 1477, 1487, 1505, 1641, 1778, 2176, 3026, 3031, 3032, 3108, 3112, 3113, 3116, 3123, 3124, 3157, 3159, 3177, 3190, 3247, 3257, 3460, 3492, 3534, 3693, 3826
Zero-point energy: 203.4 kcal/mol
Entropy at 298.15 K (vibrations below 60 cm^-1 counted as 60): 768.2 J/(mol K)
Rotational constants (GHz): 0.191, 0.187, 0.129

C#C[C@]1(C(N)=O)[C@H](NS(=O)(=O)C2CC2)[C@@]1(Br)B(O)O[Si](C)(C)C, C12H20BBrN2O5SSi

43
C12H20BBrN2O5SSi
O -0.0254 0.9101 2.1172
H 0.0663 4.3715 3.7197
B -1.2890 0.6559 1.7302
C 0.0434 1.6540 -0.7578
O -0.3950 2.6664 -0.2486
N -0.4175 -2.1194 -0.8513
C -2.0029 0.2594 -3.2149
H -0.6226 -2.0094 -3.7607
H -2.5065 0.2540 -4.1499
C -0.7278 -4.2440 -3.5690
H -0.6784 -2.8897 -0.2505
H 1.4264 -4.3325 -4.0385
C -0.1152 -2.8854 -3.3870
N 1.2709 1.5251 -1.2947
Si 0.6704 2.0755 3.0861
H 2.8721 3.1755 2.8822
H -0.6351 3.9274 2.1566
H 2.1079 2.9518 1.3059
C -0.7826 0.3779 -0.8760
H 2.8900 1.5860 2.1134
O -2.3497 1.0382 2.4837
C 0.4996 -3.8712 -4.3417
Br -3.1892 -0.9707 0.1505
H 1.5720 0.6461 -1.6869
C -1.4725 -0.1532 0.3772
O 1.3416 -3.7849 -1.4752
H -0.0221 1.0525 5.2189
C -0.4233 3.5690 3.1649
H 0.6315 -0.7167 0.3992
H -1.3704 3.3414 3.6527
H 1.4345 2.0248 5.4320
S 0.7590 -2.5581 -1.9192
H 1.5443 0.4226 4.7018
C 2.2895 2.4823 2.2734
H -1.6773 -4.2730 -4.0798
H 1.8755 2.3260 -1.3136
C -0.2652 -0.8619 -0.1916
O 1.5699 -1.3938 -2.1242
C 0.9319 1.3228 4.7647
H -0.5985 -4.9523 -2.7653
C -1.4480 0.2697 -2.1447
H -3.1887 0.7685 2.1014
H 0.4062 -3.6383 -5.3904

Frequencies (harmonic, cm-1): 16, 22, 29, 44, 51, 59, 74, 85, 90, 99, 114, 118, 126, 136, 150, 154, 169, 171, 176, 187, 199, 204, 218, 230, 236, 256, 274, 280, 304, 311, 349, 366, 400, 409, 421, 436, 482, 524, 544, 566, 586, 599, 617, 628, 637, 640, 646, 658, 680, 702, 704, 707, 726, 737, 749, 774, 777, 782, 791, 839, 862, 875, 876, 891, 910, 926, 942, 1002, 1010, 1070, 1070, 1078, 1090, 1100, 1123, 1132, 1145, 1178, 1207, 1209, 1220, 1287, 1291, 1295, 1303, 1345, 1348, 1363, 1376, 1429, 1437, 1450, 1456, 1460, 1462, 1465, 1467, 1470, 1482, 1506, 1643, 1767, 2175, 3028, 3029, 3030, 3111, 3112, 3114, 3117, 3118, 3129, 3148, 3157, 3161, 3212, 3250, 3261, 3458, 3545, 3562, 3706, 3831
Zero-point energy: 203.5 kcal/mol
Entropy at 298.15 K (vibrations below 60 cm^-1 counted as 60): 764.1 J/(mol K)
Rotational constants (GHz): 0.296, 0.128, 0.111

C#C[C@]1(C(N)=O)[C@@H](NS(=O)(=O)C2CC2)[C@]1(Br)B(O)O[Si](C)(C)C, C12H20BBrN2O5SSi

43
C12H20BBrN2O5SSi
O 0.5210 -1.6515 -1.7537
C -0.9906 3.6261 3.8595
H -0.4945 -0.7747 -5.3088
H -1.4028 -0.4158 -3.8394
O 1.9693 0.1960 -1.7566
H -2.2947 2.1833 2.7674
C -0.4019 -0.5876 -4.2379
H -1.6754 3.7323 4.6857
Si 0.4118 -2.0186 -3.3753
C 2.1138 -2.3313 -4.0461
C -1.2523 0.4302 0.0334
H 2.6050 -3.1387 -3.5019
H -0.4037 4.4974 3.6136
C 0.9812 0.7019 1.2037
H 2.0694 -2.6153 -5.0987
C 0.9986 -0.5966 0.4861
B 1.1718 -0.6858 -1.0889
C -0.3489 -0.0732 1.0338
O 1.5415 3.3263 2.2698
H -2.6104 1.2724 -1.5780
Br 1.8434 -2.1048 1.3090
H 1.0496 1.5940 0.5935
H -1.0134 2.9956 1.7458
H 1.5158 0.0742 3.0818
H 2.7322 -1.4381 -3.9597
C -0.6401 -3.5432 -3.4643
H -0.5322 1.5075 4.4331
H -0.7760 -3.8655 -4.4977
H -2.7716 -0.8536 1.2950
C -0.9534 -0.7152 2.2505
H -2.7023 -1.4834 2.9141
C -0.3098 2.2929 3.7260
S 1.3713 2.2941 3.2448
H -0.1805 -4.3639 -2.9132
N -2.2755 -0.9809 2.1575
N 1.6242 0.8701 2.4592
H 2.4199 0.8200 -1.1854
H -1.6259 -3.3609 -3.0356
H 0.1811 0.3238 -4.1021
C -1.3555 2.7139 2.7299
C -1.9781 0.8753 -0.8222
O -0.3028 -0.9620 3.2526
O 2.1714 2.2332 4.4198

Frequencies (harmonic, cm-1): 13, 23, 29, 39, 51, 60, 65, 79, 86, 92, 98, 112, 130, 139, 144, 145, 160, 161, 166, 182, 189, 199, 226, 233, 239, 261, 266, 291, 292, 298, 336, 383, 397, 430, 469, 485, 506, 526, 537, 560, 563, 587, 598, 612, 619, 629, 643, 664, 677, 682, 701, 703, 706, 738, 749, 775, 778, 787, 794, 834, 838, 872, 874, 876, 908, 928, 938, 998, 1015, 1045, 1069, 1078, 1087, 1100, 1112, 1120, 1179, 1197, 1204, 1212, 1220, 1275, 1288, 1292, 1296, 1307, 1348, 1364, 1397, 1413, 1453, 1455, 1460, 1461, 1462, 1468, 1469, 1480, 1498, 1508, 1621, 1744, 2165, 3028, 3031, 3032, 3111, 3112, 3116, 3118, 3119, 3124, 3152, 3160, 3162, 3200, 3244, 3259, 3454, 3502, 3597, 3736, 3870
Zero-point energy: 203.2 kcal/mol
Entropy at 298.15 K (vibrations below 60 cm^-1 counted as 60): 770.0 J/(mol K)
Rotational constants (GHz): 0.325, 0.119, 0.112